## Calculated enthalpies of homolysis (gas phase, 298.15 K, from a machine-learned potential, ±0.5 kcal/mol)

### O=C1OC(O)CC1S

{"bond": "O-H", "radicals_formed": "[O]C1CC(S)C(=O)O1 + [H]", "enthalpy_of_homolysis_kcal_per_mol": 107.3}
{"bond": "C-O", "radicals_formed": "O=C1O[CH]CC1S + [OH]", "enthalpy_of_homolysis_kcal_per_mol": 101.1}
{"bond": "C-H", "radicals_formed": "O=C1OC(O)[CH]C1S + [H]", "enthalpy_of_homolysis_kcal_per_mol": 100.6}
{"bond": "C-H", "radicals_formed": "O=C1O[C](O)CC1S + [H]", "enthalpy_of_homolysis_kcal_per_mol": 98.1}
{"bond": "S-H", "radicals_formed": "O=C1OC(O)CC1[S] + [H]", "enthalpy_of_homolysis_kcal_per_mol": 89.0}
{"bond": "C-H", "radicals_formed": "O=C1OC(O)C[C]1S + [H]", "enthalpy_of_homolysis_kcal_per_mol": 83.8}
{"bond": "C-S", "radicals_formed": "O=C1[CH]CC(O)O1 + [SH]", "enthalpy_of_homolysis_kcal_per_mol": 68.1}

### CN(C)c1cc(S)ccc1CO

{"bond": "C-H", "radicals_formed": "CN(C)c1cc(S)[c]cc1CO + [H]", "enthalpy_of_homolysis_kcal_per_mol": 113.3}
{"bond": "C-H", "radicals_formed": "CN(C)c1cc(S)c[c]c1CO + [H]", "enthalpy_of_homolysis_kcal_per_mol": 112.3}
{"bond": "C-H", "radicals_formed": "CN(C)c1[c]c(S)ccc1CO + [H]", "enthalpy_of_homolysis_kcal_per_mol": 112.1}
{"bond": "O-H", "radicals_formed": "CN(C)c1cc(S)ccc1C[O] + [H]", "enthalpy_of_homolysis_kcal_per_mol": 106.0}
{"bond": "C-C", "radicals_formed": "CN(C)c1[c]ccc(S)c1 + [CH2]O", "enthalpy_of_homolysis_kcal_per_mol": 98.3}
{"bond": "C-N", "radicals_formed": "C[N]C + OCc1[c]cc(S)cc1", "enthalpy_of_homolysis_kcal_per_mol": 95.5}
{"bond": "C-H", "radicals_formed": "[CH2]N(C)c1cc(S)ccc1CO + [H]", "enthalpy_of_homolysis_kcal_per_mol": 93.2}
{"bond": "C-S", "radicals_formed": "CN(C)c1c[c]ccc1CO + [SH]", "enthalpy_of_homolysis_kcal_per_mol": 87.6}
{"bond": "C-O", "radicals_formed": "[CH2]c1ccc(S)cc1N(C)C + [OH]", "enthalpy_of_homolysis_kcal_per_mol": 81.5}
{"bond": "S-H", "radicals_formed": "CN(C)c1cc([S])ccc1CO + [H]", "enthalpy_of_homolysis_kcal_per_mol": 79.8}
{"bond": "C-H", "radicals_formed": "CN(C)c1cc(S)ccc1[CH]O + [H]", "enthalpy_of_homolysis_kcal_per_mol": 79.1}
{"bond": "C-N", "radicals_formed": "[CH3] + C[N]c1cc(S)ccc1CO", "enthalpy_of_homolysis_kcal_per_mol": 67.2}

### CN(CCC#N)[N+](=O)[O-]

{"bond": "C-C", "radicals_formed": "[CH2]CN(C)[N+](=O)[O-] + [C]#N", "enthalpy_of_homolysis_kcal_per_mol": 120.8}
{"bond": "C-H", "radicals_formed": "CN([CH]CC#N)[N+](=O)[O-] + [H]", "enthalpy_of_homolysis_kcal_per_mol": 97.2}
{"bond": "C-H", "radicals_formed": "CN(C[CH]C#N)[N+](=O)[O-] + [H]", "enthalpy_of_homolysis_kcal_per_mol": 94.3}
{"bond": "C-H", "radicals_formed": "[CH2]N(CCC#N)[N+](=O)[O-] + [H]", "enthalpy_of_homolysis_kcal_per_mol": 93.9}
{"bond": "C-N", "radicals_formed": "[CH3] + N#CCC[N][N+](=O)[O-]", "enthalpy_of_homolysis_kcal_per_mol": 86.4}
{"bond": "C-N", "radicals_formed": "C[N][N+](=O)[O-] + [CH2]CC#N", "enthalpy_of_homolysis_kcal_per_mol": 85.5}
{"bond": "C-C", "radicals_formed": "[CH2]N(C)[N+](=O)[O-] + [CH2]C#N", "enthalpy_of_homolysis_kcal_per_mol": 75.2}
{"bond": "N-N", "radicals_formed": "C[N]CCC#N + O=[N+][O-]", "enthalpy_of_homolysis_kcal_per_mol": 46.2}

### CC(=O)OCOc1cccc(OC(C)=O)c1

{"bond": "C-H", "radicals_formed": "CC(=O)OCOc1cc[c]c(OC(C)=O)c1 + [H]", "enthalpy_of_homolysis_kcal_per_mol": 114.7}
{"bond": "C-H", "radicals_formed": "CC(=O)OCOc1[c]ccc(OC(C)=O)c1 + [H]", "enthalpy_of_homolysis_kcal_per_mol": 113.8}
{"bond": "C-H", "radicals_formed": "CC(=O)OCOc1[c]c(OC(C)=O)ccc1 + [H]", "enthalpy_of_homolysis_kcal_per_mol": 112.6}
{"bond": "C-H", "radicals_formed": "CC(=O)OCOc1c[c]cc(OC(C)=O)c1 + [H]", "enthalpy_of_homolysis_kcal_per_mol": 111.7}
{"bond": "C-O", "radicals_formed": "CC(=O)OC[O] + CC(=O)Oc1c[c]ccc1", "enthalpy_of_homolysis_kcal_per_mol": 99.8}
{"bond": "C-O", "radicals_formed": "CC(=O)OCOc1c[c]ccc1 + CC([O])=O", "enthalpy_of_homolysis_kcal_per_mol": 99.7}
{"bond": "C-H", "radicals_formed": "CC(=O)O[CH]Oc1cccc(OC(C)=O)c1 + [H]", "enthalpy_of_homolysis_kcal_per_mol": 99.3}
{"bond": "C-H", "radicals_formed": "[CH2]C(=O)OCOc1cccc(OC(C)=O)c1 + [H]", "enthalpy_of_homolysis_kcal_per_mol": 98.7}
{"bond": "C-H", "radicals_formed": "[CH2]C(=O)Oc1cccc(OCOC(C)=O)c1 + [H]", "enthalpy_of_homolysis_kcal_per_mol": 97.1}
{"bond": "C-O", "radicals_formed": "C[C]=O + CC(=O)Oc1cccc(OC[O])c1", "enthalpy_of_homolysis_kcal_per_mol": 96.8}
{"bond": "C-C", "radicals_formed": "[CH3] + CC(=O)Oc1cccc(OCO[C]=O)c1", "enthalpy_of_homolysis_kcal_per_mol": 94.4}
{"bond": "C-C", "radicals_formed": "CC(=O)OCOc1cccc(O[C]=O)c1 + [CH3]", "enthalpy_of_homolysis_kcal_per_mol": 92.9}
{"bond": "C-O", "radicals_formed": "CC([O])=O + [CH2]Oc1cccc(OC(C)=O)c1", "enthalpy_of_homolysis_kcal_per_mol": 89.3}
{"bond": "C-O", "radicals_formed": "CC(=O)OCOc1cccc([O])c1 + C[C]=O", "enthalpy_of_homolysis_kcal_per_mol": 75.2}
{"bond": "C-O", "radicals_formed": "[CH2]OC(C)=O + CC(=O)Oc1cccc([O])c1", "enthalpy_of_homolysis_kcal_per_mol": 69.2}

### COC(=O)C1CCCC(C=O)C1

{"bond": "C-O", "radicals_formed": "C[O] + O=[C]C1CCCC(C=O)C1", "enthalpy_of_homolysis_kcal_per_mol": 100.1}
{"bond": "C-H", "radicals_formed": "COC(=O)C1[CH]C(C=O)CCC1 + [H]", "enthalpy_of_homolysis_kcal_per_mol": 100.0}
{"bond": "C-H", "radicals_formed": "COC(=O)C1[CH]CCC(C=O)C1 + [H]", "enthalpy_of_homolysis_kcal_per_mol": 99.9}
{"bond": "C-H", "radicals_formed": "COC(=O)C1CC[CH]C(C=O)C1 + [H]", "enthalpy_of_homolysis_kcal_per_mol": 99.6}
{"bond": "C-H", "radicals_formed": "[CH2]OC(=O)C1CCCC(C=O)C1 + [H]", "enthalpy_of_homolysis_kcal_per_mol": 99.3}
{"bond": "C-H", "radicals_formed": "COC(=O)C1C[CH]CC(C=O)C1 + [H]", "enthalpy_of_homolysis_kcal_per_mol": 99.3}
{"bond": "C-C", "radicals_formed": "CO[C]=O + O=CC1C[CH]CCC1", "enthalpy_of_homolysis_kcal_per_mol": 92.5}
{"bond": "C-H", "radicals_formed": "COC(=O)[C]1CCCC(C=O)C1 + [H]", "enthalpy_of_homolysis_kcal_per_mol": 91.4}
{"bond": "C-H", "radicals_formed": "COC(=O)C1CCCC([C]=O)C1 + [H]", "enthalpy_of_homolysis_kcal_per_mol": 89.3}
{"bond": "C-O", "radicals_formed": "[CH3] + [O]C(=O)C1CCCC(C=O)C1", "enthalpy_of_homolysis_kcal_per_mol": 87.9}
{"bond": "C-H", "radicals_formed": "COC(=O)C1CCC[C](C=O)C1 + [H]", "enthalpy_of_homolysis_kcal_per_mol": 86.6}
{"bond": "C-C", "radicals_formed": "COC(=O)C1C[CH]CCC1 + [CH]=O", "enthalpy_of_homolysis_kcal_per_mol": 82.6}

### NCC(Cc1cccs1)=NO

{"bond": "C-H", "radicals_formed": "NCC(Cc1cc[c]s1)=NO + [H]", "enthalpy_of_homolysis_kcal_per_mol": 117.3}
{"bond": "C-H", "radicals_formed": "NCC(Cc1[c]ccs1)=NO + [H]", "enthalpy_of_homolysis_kcal_per_mol": 115.4}
{"bond": "C-H", "radicals_formed": "NCC(Cc1c[c]cs1)=NO + [H]", "enthalpy_of_homolysis_kcal_per_mol": 115.3}
{"bond": "N-H", "radicals_formed": "[NH]CC(Cc1cccs1)=NO + [H]", "enthalpy_of_homolysis_kcal_per_mol": 100.4}
{"bond": "C-C", "radicals_formed": "[CH2]C(CN)=NO + [c]1cccs1", "enthalpy_of_homolysis_kcal_per_mol": 95.3}
{"bond": "C-C", "radicals_formed": "[CH2]N + ON=[C]Cc1cccs1", "enthalpy_of_homolysis_kcal_per_mol": 91.0}
{"bond": "O-H", "radicals_formed": "NCC(Cc1cccs1)=N[O] + [H]", "enthalpy_of_homolysis_kcal_per_mol": 84.4}
{"bond": "C-C", "radicals_formed": "NC[C]=NO + [CH2]c1cccs1", "enthalpy_of_homolysis_kcal_per_mol": 81.7}
{"bond": "C-H", "radicals_formed": "NCC([CH]c1cccs1)=NO + [H]", "enthalpy_of_homolysis_kcal_per_mol": 79.2}
{"bond": "C-H", "radicals_formed": "N[CH]C(Cc1cccs1)=NO + [H]", "enthalpy_of_homolysis_kcal_per_mol": 77.9}
{"bond": "C-N", "radicals_formed": "[NH2] + [CH2]C(Cc1cccs1)=NO", "enthalpy_of_homolysis_kcal_per_mol": 73.9}
{"bond": "N-O", "radicals_formed": "[N]=C(CN)Cc1cccs1 + [OH]", "enthalpy_of_homolysis_kcal_per_mol": 62.0}